Bond dissociation enthalpies (calculated, gas phase, 298.15 K, ±2 kJ/mol)

**C=CCCC(=O)OC(C=C)c1ccco1**

bond,radicals formed,bond dissociation enthalpy (kJ/mol)
C-O,C=CCCC([O])=O + C=C[CH]c1ccco1,266.3
C-C,[CH2]C=C (allyl radical) + [CH2]C(=O)OC(C=C)c1ccco1,300.0
C-H,C=CCCC(=O)O[C](C=C)c1ccco1 + [H] (hydrogen atom),321.3
C-H,C=C[CH]CC(=O)OC(C=C)c1ccco1 + [H] (hydrogen atom),358.9
C-C,C=CCCC(=O)O[CH]c1ccco1 + [CH]=C (vinyl radical),362.0
C-C,[CH2]CC=C + C=CC(O[C]=O)c1ccco1,390.8
C-C,C=C[CH]OC(=O)CCC=C + [c]1ccco1,395.1
C-H,C=CC[CH]C(=O)OC(C=C)c1ccco1 + [H] (hydrogen atom),395.5
C-C,[CH]=C (vinyl radical) + [CH2]CC(=O)OC(C=C)c1ccco1,420.4
C-O,C=CCC[C]=O + C=CC([O])c1ccco1,422.7
C-H,C=[C]CCC(=O)OC(C=C)c1ccco1 + [H] (hydrogen atom),450.8
C-H,C=[C]C(OC(=O)CCC=C)c1ccco1 + [H] (hydrogen atom),461.8
C-H,[CH]=CCCC(=O)OC(C=C)c1ccco1 + [H] (hydrogen atom),465.1
C-H,[CH]=CC(OC(=O)CCC=C)c1ccco1 + [H] (hydrogen atom),468.6
C-H,C=CCCC(=O)OC(C=C)c1cc[c]o1 + [H] (hydrogen atom),498.2
C-H,C=CCCC(=O)OC(C=C)c1c[c]co1 + [H] (hydrogen atom),501.8
C-H,C=CCCC(=O)OC(C=C)c1[c]cco1 + [H] (hydrogen atom),504.8

**C1CC2COCC2C1**

bond,radicals formed,bond dissociation enthalpy (kJ/mol)
C-H,[CH]1OCC2CCCC12 + [H] (hydrogen atom),393.9
C-H,[CH]1CCC2COCC12 + [H] (hydrogen atom),411.0
C-H,[CH]1CC2COCC2C1 + [H] (hydrogen atom),414.0
C-H,C1C[C]2COCC2C1 + [H] (hydrogen atom),418.4

**CC(C)(C)c1ccc(CN)s1**

bond,radicals formed,bond dissociation enthalpy (kJ/mol)
C-N,[CH2]c1ccc(C(C)(C)C)s1 + [NH2] (amino radical),294.2
C-C,[CH3] (methyl radical) + C[C](C)c1ccc(CN)s1,304.3
C-H,CC(C)(C)c1ccc([CH]N)s1 + [H] (hydrogen atom),332.9
C-C,CC(C)(C)c1cc[c]s1 + [CH2]N,419.2
N-H,CC(C)(C)c1ccc(C[NH])s1 + [H] (hydrogen atom),422.0
C-H,[CH2]C(C)(C)c1ccc(CN)s1 + [H] (hydrogen atom),429.2
C-C,C[C](C)C (tert-butyl radical) + NCc1cc[c]s1,437.8
C-H,CC(C)(C)c1[c]cc(CN)s1 + [H] (hydrogen atom),478.9
C-H,CC(C)(C)c1c[c]c(CN)s1 + [H] (hydrogen atom),480.9

**N#CCc1cccc(-c2cccs2)c1**

bond,radicals formed,bond dissociation enthalpy (kJ/mol)
C-H,N#C[CH]c1cccc(-c2cccs2)c1 + [H] (hydrogen atom),342.4
C-C,[CH2]C#N + [c]1cccc(-c2cccs2)c1,396.2
C-C,[C]#N + [CH2]c1cccc(-c2cccs2)c1,448.2
C-H,N#CCc1[c]c(-c2cccs2)ccc1 + [H] (hydrogen atom),469.0
C-H,N#CCc1cc[c]c(-c2cccs2)c1 + [H] (hydrogen atom),470.6
C-H,N#CCc1c[c]cc(-c2cccs2)c1 + [H] (hydrogen atom),472.9
C-H,N#CCc1[c]ccc(-c2cccs2)c1 + [H] (hydrogen atom),475.5
C-H,N#CCc1cccc(-c2[c]ccs2)c1 + [H] (hydrogen atom),482.0
C-H,N#CCc1cccc(-c2c[c]cs2)c1 + [H] (hydrogen atom),483.5
C-H,N#CCc1cccc(-c2cc[c]s2)c1 + [H] (hydrogen atom),489.1
C-C,N#CCc1c[c]ccc1 + [c]1cccs1,514.9